**Heats of reaction (computed, isolated molecules, 298.15 K, from a machine-learned potential, ±0.8 kcal/mol)**

reaction: type, heat of reaction (kcal/mol)
- CC(=O)Oc1ncccc1C(C)C + ClCl -> CC(=O)Oc1nc(Cl)ccc1C(C)C + Cl: chlorination of the aromatic ring, -30.3
- CC(=O)Oc1ncccc1C(C)C + ClCl -> CC(=O)Oc1nccc(Cl)c1C(C)C + Cl: chlorination of the aromatic ring, -27.2
- CC(=O)Oc1ncccc1C1CC1 + O[N+](=O)[O-] -> CC(=O)Oc1nccc([N+](=O)[O-])c1C1CC1 + O: nitration of the aromatic ring with nitric acid, -25.2
- CC(=O)Oc1ncccc1C1CC1 + ClCl -> CC(=O)Oc1ncccc1C1(Cl)CC1 + Cl: chlorination of a saturated carbon, -28.1
- CC(=O)Oc1ncccc1S + C -> CC + O=COc1ncccc1S: exchange of groups with methane, 9.5
- CC(=O)Oc1ncccc1S + ClCl -> O=C(CCl)Oc1ncccc1S + Cl: chlorination of a saturated carbon, -23.0
- CC(=O)c1ccccn1 + [H][H] -> CC(O)c1ccccn1: hydrogenation of the C=O bond, -14.3
- CC(=O)c1ccccn1 + CO -> COC(C)(O)c1ccccn1: addition of methanol to the carbonyl group, -9.2
- CC(=O)c1cccnc1C(C)=O + O -> CC(=O)c1cccnc1C(C)(O)O: hydration of the carbonyl group, -6.0
- CC(=O)c1cccnc1C(C)=O + [H][H] -> CC(=O)c1ncccc1C(C)O: hydrogenation of the C=O bond, -16.6
- CC(=O)c1cccnc1F + NO -> CC(=NO)c1cccnc1F + O: oxime formation, -10.7
- CC(=O)c1cccnc1F + O -> CC(O)(O)c1cccnc1F: hydration of the carbonyl group, -3.1
- CC(=O)c1cccnc1P(C)(C)=O + ClCl -> CC(=O)c1cccnc1P(C)(=O)CCl + Cl: chlorination of a saturated carbon, -24.2
- CC(=O)c1cccnc1P(C)(C)=O + ClCl -> CC(=O)c1ccc(Cl)nc1P(C)(C)=O + Cl: chlorination of the aromatic ring, -30.3
- CC(=O)c1cccnc1[N+](=O)[O-] + CN -> CN=C(C)c1cccnc1[N+](=O)[O-] + O: imine formation with methylamine, -3.1
- CC(=O)c1cccnc1[N+](=O)[O-] + NO -> CC(=NO)c1cccnc1[N+](=O)[O-] + O: oxime formation, -12.6
- CC(=O)c1ncccc1C(F)(F)F + ClCl -> CC(=O)c1ncc(Cl)cc1C(F)(F)F + Cl: chlorination of the aromatic ring, -27.5
- CC(=O)c1ncccc1C(F)(F)F + O[N+](=O)[O-] -> CC(=O)c1nc([N+](=O)[O-])ccc1C(F)(F)F + O: nitration of the aromatic ring with nitric acid, -26.6
- CC(=O)c1ncccc1F + ClCl -> CC(=O)c1ncc(Cl)cc1F + Cl: chlorination of the aromatic ring, -27.8
- CC(=O)c1ncccc1F + O[N+](=O)[O-] -> CC(=O)c1nccc([N+](=O)[O-])c1F + O: nitration of the aromatic ring with nitric acid, -20.0
- CC(=O)c1ncccc1P(C)C + C#N -> CP(C)c1cccnc1C(C)(O)C#N: addition of hydrogen cyanide to the carbonyl group, -10.3
- CC(=O)c1ncccc1P(C)C + CO -> COC(C)(O)c1ncccc1P(C)C: addition of methanol to the carbonyl group, -8.4
- CC(C)(C)c1ccccn1 + ClCl -> CC(C)(C)c1cc(Cl)ccn1 + Cl: chlorination of the aromatic ring, -29.7
- CC(C)(C)c1ccccn1 + ClCl -> CC(C)(CCl)c1ccccn1 + Cl: chlorination of a saturated carbon, -29.4